Bonds broken and formed, calculated (gas phase, 298.15 K, bond dissociation enthalpies in kJ/mol, ±2 kJ/mol)

CC(C)(C)COC(=O)CC(N)=O + C → COCC(C)(C)C + NC(=O)CC=O: ΔH 136.2 kJ/mol
  broken: O-C in CC(C)(C)COC(=O)CC(N)=O 422.7, C-H in C 438.0
  formed: O-C in COCC(C)(C)C 347.3, C-H in NC(=O)CC=O 377.2

C=CC=CC1CCC1 + O → C=CO + C=CC1CCC1: ΔH 59.3 kJ/mol
  broken: C-C in C=CC=CC1CCC1 486.6, O-H in O 496.4
  formed: C-O in C=CO 458.8, C-H in C=CC1CCC1 464.9

ClCc1cccc(CC2CO2)c1 + ClCl → ClCC1CO1 + ClCc1cccc(Cl)c1: ΔH -80.6 kJ/mol
  broken: C-C in ClCc1cccc(CC2CO2)c1 423.1, Cl-Cl in ClCl 242.0
  formed: C-Cl in ClCC1CO1 340.8, C-Cl in ClCc1cccc(Cl)c1 404.9

CC(=O)OCN=CCN(C)C + S → CC(=O)OCS + CN(C)CC=N: ΔH 12.0 kJ/mol
  broken: C-N in CC(=O)OCN=CCN(C)C 318.6, S-H in S 380.5
  formed: C-S in CC(=O)OCS 311.9, N-H in CN(C)CC=N 375.2